Reaction enthalpies from bond strengths, computed (gas phase, 298.15 K, bond dissociation enthalpies in kJ/mol, from a machine-learned potential, ±2 kJ/mol)

CC(C)(CN)CC(=O)O + hydrogen fluoride, F -> NF + CC(C)(C)CC(=O)O
Broken: N-C in CC(C)(CN)CC(=O)O 369.8, F-H in hydrogen fluoride, F 570.3
Formed: N-F in NF 291.8, C-H in CC(C)(C)CC(=O)O 430.0
ΔH = 940.1 - 721.8 = 218.3 kJ/mol

CC(C)(CN)CC(F)(F)F + hydrogen sulfide, S -> CC(C)(CN)CS + fluoroform, FC(F)F
Broken: C-C in CC(C)(CN)CC(F)(F)F 420.4, S-H in hydrogen sulfide, S 380.5
Formed: C-S in CC(C)(CN)CS 318.7, C-H in fluoroform, FC(F)F 446.1
ΔH = 800.9 - 764.8 = 36.1 kJ/mol

CC(C)(CN)CC1CC1 + hydrogen bromide, Br -> BrCC1CC1 + CC(C)CN
Broken: C-C in CC(C)(CN)CC1CC1 352.1, Br-H in hydrogen bromide, Br 364.7
Formed: C-Br in BrCC1CC1 287.7, C-H in CC(C)CN 406.2
ΔH = 716.8 - 693.9 = 22.9 kJ/mol

CC(C)(CN)CC=O + chloromethane, CCl -> CC(=O)CC(C)(C)CN + hydrogen chloride, Cl
Broken: C-H in CC(C)(CN)CC=O 372.0, C-Cl in chloromethane, CCl 349.7
Formed: C-C in CC(=O)CC(C)(C)CN 353.8, H-Cl in hydrogen chloride, Cl 431.1
ΔH = 721.7 - 784.9 = -63.2 kJ/mol